Bond dissociation enthalpy by substituent, calculated (isolated molecules, 298.15 K, ±2 kJ/mol):

| substituent | molecule | product | bond dissociation enthalpy (kJ/mol) |
| --- | --- | --- | --- |
| formyl | CC(C=O)CCCc1ccccc1 | [CH2]C(C=O)CCCc1ccccc1 + [H] | 425.2 |
| mercapto | CC(S)CCCc1ccccc1 | [CH2]C(S)CCCc1ccccc1 + [H] | 421.1 |
| cyano | CC(C#N)CCCc1ccccc1 | [CH2]C(C#N)CCCc1ccccc1 + [H] | 431.5 |
| dimethylamino | CC(CCCc1ccccc1)N(C)C | [CH2]C(CCCc1ccccc1)N(C)C + [H] | 426.5 |
| cyclopropyl | CC(CCCc1ccccc1)C1CC1 | [CH2]C(CCCc1ccccc1)C1CC1 + [H] | 424.6 |
| methoxy | COC(C)CCCc1ccccc1 | [CH2]C(CCCc1ccccc1)OC + [H] | 425.9 |
| ethynyl | C#CC(C)CCCc1ccccc1 | C#CC([CH2])CCCc1ccccc1 + [H] | 432.2 |
| hydroxy | CC(O)CCCc1ccccc1 | [CH2]C(O)CCCc1ccccc1 + [H] | 429.5 |
| methylsulfonyloxy | CC(CCCc1ccccc1)OS(C)(=O)=O | [CH2]C(CCCc1ccccc1)OS(C)(=O)=O + [H] | 431.6 |
| amino | CC(N)CCCc1ccccc1 | [CH2]C(N)CCCc1ccccc1 + [H] | 427.6 |
| ethyl | CCC(C)CCCc1ccccc1 | [CH2]C(CC)CCCc1ccccc1 + [H] | 423.0 |
| trifluoromethyl | CC(CCCc1ccccc1)C(F)(F)F | [CH2]C(CCCc1ccccc1)C(F)(F)F + [H] | 428.1 |